# Computed conformers (gas phase, atoms numbered as in the SMILES, hydrogens last, ±0.4 kJ/mol)

## C=C(c1ccccc1)[C@H](C)[C@H]1CC[C@H]2OCCCC[C@@H]2C1

conformer	shape	energy above the lowest (kJ/mol)
1	C1-C2-C3-C4 42°; C1-C2-C9-C10 44°; C2-C9-C11-C12 -175°; C9 on C11 axial; O15 on C14 equatorial; C19 on C20 equatorial	0.00
2	C1-C2-C3-C4 39°; C1-C2-C9-C10 38°; C2-C9-C11-C12 -169°	12.62
3	C1-C2-C3-C4 -45°; C1-C2-C9-C10 95°; C2-C9-C11-C12 176°	15.24

## C=C(c1ccccc1)[C@H](C)[C@@H]1CC[C@H]2OCCCC[C@H]2C1

conformer	shape	energy above the lowest (kJ/mol)
1	C1-C2-C3-C4 -134°; C1-C2-C9-C10 8°; C2-C9-C11-C12 -169°; C9 on C11 equatorial; O15 on C14 equatorial; C19 on C20 axial	0.00
2	C1-C2-C3-C4 -55°; C1-C2-C9-C10 -108°; C2-C9-C11-C12 -57°; C9 on C11 axial; O15 on C14 axial; C19 on C20 equatorial	0.04
3	C1-C2-C3-C4 -137°; C1-C2-C9-C10 50°; C2-C9-C11-C12 -54°; C9 on C11 axial; O15 on C14 axial; C19 on C20 equatorial	2.58
4	C1-C2-C3-C4 139°; C1-C2-C9-C10 75°; C2-C9-C11-C12 -59°; C9 on C11 equatorial; O15 on C14 equatorial; C19 on C20 axial	6.37
5	C1-C2-C3-C4 46°; C1-C2-C9-C10 8°; C2-C9-C11-C12 -174°	7.52